Conformers (calculated, gas phase, atoms numbered as in the SMILES, hydrogens last, ±0.4 kJ/mol)

C=C(C)CC=C=Cc1ccc(C#N)cc1

| conformer | shape | ΔE (kJ/mol) |
| --- | --- | --- |
| 1 | C1-C2-C4-C5 -107°; C2-C4-C5-C6 -114°; C6-C7-C8-C9 -173° | 0.0 |
| 2 | C1-C2-C4-C5 -112°; C2-C4-C5-C6 -115°; C6-C7-C8-C9 -2° | 0.2 |
| 3 | C1-C2-C4-C5 -10°; C2-C4-C5-C6 115°; C6-C7-C8-C9 -1° | 1.1 |
| 4 | C1-C2-C4-C5 -112°; C2-C4-C5-C6 108°; C6-C7-C8-C9 -172° | 1.7 |

C=C(C)CC=C=Cc1ccc(Cl)cc1

| conformer | shape | ΔE (kJ/mol) |
| --- | --- | --- |
| 1 | C1-C2-C4-C5 118°; C2-C4-C5-C6 121°; C6-C7-C8-C9 179° | 0.0 |
| 2 | C1-C2-C4-C5 -112°; C2-C4-C5-C6 -115°; C6-C7-C8-C9 -177° | 0.8 |
| 3 | C1-C2-C4-C5 8°; C2-C4-C5-C6 -117°; C6-C7-C8-C9 -3° | 1.9 |
| 4 | C1-C2-C4-C5 109°; C2-C4-C5-C6 -113°; C6-C7-C8-C9 173° | 2.7 |

C=C(C)CC=C=Cc1ccncc1

| conformer | shape | ΔE (kJ/mol) |
| --- | --- | --- |
| 1 | C1-C2-C4-C5 118°; C2-C4-C5-C6 122°; C6-C7-C8-C9 180° | 0.0 |
| 2 | C1-C2-C4-C5 -108°; C2-C4-C5-C6 -114°; C6-C7-C8-C9 -172° | 0.5 |
| 3 | C1-C2-C4-C5 -112°; C2-C4-C5-C6 -115°; C6-C7-C8-C9 -178° | 0.8 |
| 4 | C1-C2-C4-C5 10°; C2-C4-C5-C6 -114°; C6-C7-C8-C9 -179° | 1.8 |
| 5 | C1-C2-C4-C5 -108°; C2-C4-C5-C6 110°; C6-C7-C8-C9 6° | 2.7 |

C=C=CCC#CC

| conformer | shape | ΔE (kJ/mol) |
| --- | --- | --- |
| 1 | C2-C3-C4-C5 -125° | 0.0 |
| 2 | C2-C3-C4-C5 -121° | 0.0 |

C=C=CCC(N)=O

| conformer | shape | ΔE (kJ/mol) |
| --- | --- | --- |
| 1 | C2-C3-C4-C5 -131°; C3-C4-C5-N6 136°; C4-C5-N6-H13 -8° | 0.0 |
| 2 | C2-C3-C4-C5 131°; C3-C4-C5-N6 -142°; C4-C5-N6-H13 179° | 0.0 |
| 3 | C2-C3-C4-C5 126°; C3-C4-C5-N6 -120°; C4-C5-N6-H13 175° | 0.1 |
| 4 | C2-C3-C4-C5 120°; C3-C4-C5-N6 -102°; C4-C5-N6-H13 170° | 0.1 |

C=C=CCC1CCC1

| conformer | shape | ΔE (kJ/mol) |
| --- | --- | --- |
| 1 | C2-C3-C4-C5 112°; C3-C4-C5-C6 -173° | 0.0 |
| 2 | C2-C3-C4-C5 -118°; C3-C4-C5-C6 -169° | 0.6 |
| 3 | C2-C3-C4-C5 113°; C3-C4-C5-C6 -75° | 2.2 |
| 4 | C2-C3-C4-C5 118°; C3-C4-C5-C6 171° | 4.0 |
| 5 | C2-C3-C4-C5 -110°; C3-C4-C5-C6 52° | 6.0 |